## Geometry and vibrations (computed, isolated molecules, Å, at the energy minimum)

### CCO[C@@H]1CC[C@@H](Cc2ncco2)[C@H]1C(=O)O, C12H17NO4

Harmonic vibrations (cm^-1): 22, 37, 39, 66, 79, 89, 106, 117, 143, 175, 216, 255, 281, 330, 347, 358, 362, 394, 454, 528, 604, 624, 654, 679, 705, 738, 761, 777, 782, 826, 829, 848, 872, 894, 913, 929, 943, 950, 977, 992, 1024, 1067, 1074, 1093, 1112, 1128, 1138, 1153, 1163, 1168, 1178, 1192, 1210, 1225, 1248, 1267, 1284, 1296, 1310, 1320, 1339, 1345, 1346, 1388, 1393, 1400, 1407, 1414, 1436, 1449, 1485, 1491, 1496, 1508, 1511, 1534, 1568, 1624, 1834, 2998, 3005, 3021, 3050, 3052, 3058, 3066, 3070, 3095, 3106, 3122, 3129, 3133, 3138, 3275, 3308, 3585
Zero-point energy: 751 kJ/mol
Entropy at 298.15 K (vibrations below 60 cm^-1 counted as 60): 544.8 J/(mol K)
Rotational constants (GHz): 0.947, 0.245, 0.208

34
CCO[C@@H]1CC[C@@H](Cc2ncco2)[C@H]1C(=O)O C12H17NO4
H 1.802 4.778 -0.343
H 1.997 4.855 -2.097
H -0.984 1.189 -1.919
O 1.193 2.078 2.311
C 1.373 4.467 -1.293
H 2.292 2.513 -1.277
N -0.099 -3.829 -0.562
C 0.241 -1.776 0.826
O 0.577 0.149 3.216
H 0.380 4.903 -1.384
H 1.023 -1.568 0.095
O -1.135 -3.690 1.400
H 1.414 0.688 -0.262
H -1.550 -1.478 -1.150
C -0.856 -0.702 0.782
H -2.417 -0.066 -0.563
C -1.432 -0.528 -0.631
C 0.391 1.081 -0.255
H 0.689 -1.789 1.818
H -2.155 -5.509 1.390
O 0.468 2.499 -0.317
H -0.901 -5.770 -1.082
C -1.488 -4.882 0.830
H 0.878 2.644 -2.333
C -0.314 0.701 1.048
C -0.296 -3.119 0.501
H 0.178 -0.123 -2.062
H -1.625 -0.967 1.506
H -1.168 1.383 1.134
C 0.519 0.914 2.293
C 1.298 2.964 -1.376
H 1.025 2.547 1.474
C -0.453 0.419 -1.360
C -0.863 -4.975 -0.360

### C=C[C@@H](OC(=O)CCCO)[S@](C)=O, C8H14O4S

Harmonic vibrations (cm^-1): 35, 61, 70, 89, 102, 118, 137, 161, 188, 201, 236, 247, 280, 318, 344, 371, 378, 433, 482, 517, 584, 598, 642, 688, 710, 760, 800, 876, 903, 950, 958, 961, 972, 1010, 1024, 1048, 1074, 1084, 1105, 1108, 1166, 1187, 1223, 1235, 1259, 1309, 1320, 1322, 1336, 1354, 1360, 1432, 1451, 1458, 1465, 1469, 1478, 1500, 1521, 1691, 1806, 2996, 3047, 3062, 3070, 3077, 3092, 3118, 3130, 3146, 3152, 3166, 3187, 3243, 3714
Zero-point energy: 575 kJ/mol
Entropy at 298.15 K (vibrations below 60 cm^-1 counted as 60): 512.7 J/(mol K)
Rotational constants (GHz): 0.958, 0.546, 0.432

27
C=C[C@@H](OC(=O)CCCO)[S@](C)=O C8H14O4S
O -0.152 2.353 0.783
H 1.098 -2.700 3.489
H 0.226 -1.116 3.870
O -0.956 -1.575 -0.840
O 0.895 0.385 0.458
H -0.535 -0.749 -2.662
C 0.655 1.698 0.181
H -0.294 1.942 -3.360
C 1.505 2.142 -0.978
S -1.470 -0.634 0.193
C 1.342 1.187 -2.164
H 1.025 -2.163 1.089
O -0.392 -0.075 -3.340
H -3.348 -1.862 0.863
C 0.606 -1.498 1.832
H 1.639 0.186 -1.858
H -2.633 -0.984 2.240
C 0.643 -1.788 3.132
C -2.421 -1.597 1.364
H 2.545 2.158 -0.650
H 2.005 1.490 -2.973
C -0.103 1.127 -2.662
H 1.209 3.159 -1.223
C -0.034 -0.266 1.311
H -0.796 1.266 -1.823
H -0.398 0.403 2.092
H -1.861 -2.488 1.636

### C=CC1=CCC[C@@H]1C(=O)OC, C9H12O2

Harmonic vibrations (cm^-1): 28, 80, 110, 140, 154, 190, 213, 251, 268, 314, 373, 442, 499, 589, 642, 700, 755, 784, 829, 854, 908, 917, 930, 948, 972, 1019, 1032, 1038, 1066, 1081, 1180, 1184, 1185, 1207, 1230, 1260, 1273, 1321, 1324, 1333, 1375, 1385, 1458, 1478, 1483, 1496, 1499, 1508, 1638, 1692, 1790, 3045, 3065, 3066, 3086, 3091, 3126, 3148, 3151, 3160, 3179, 3192, 3248
Zero-point energy: 508 kJ/mol
Entropy at 298.15 K (vibrations below 60 cm^-1 counted as 60): 431.3 J/(mol K)
Rotational constants (GHz): 1.510, 0.995, 0.695

23
C=CC1=CCC[C@@H]1C(=O)OC C9H12O2
H 0.928 -1.383 -3.015
H 1.992 -0.228 1.774
H 0.602 -3.089 -2.596
H 2.124 -2.303 -2.089
H -3.497 -0.199 -1.412
H 0.577 -0.080 2.818
C 1.062 -2.163 -2.271
C 0.050 -0.302 0.747
C 0.997 0.205 1.854
C 1.000 1.738 1.728
H 1.841 2.086 1.125
C -2.574 -0.243 -0.853
C 0.823 -0.660 -0.503
C -2.061 0.859 -0.291
H -2.583 1.803 -0.401
H -0.726 2.996 0.923
O 1.725 -0.004 -0.960
H -0.529 -1.171 1.056
C -0.293 2.010 1.020
C -0.833 0.906 0.482
O 0.392 -1.807 -1.056
H -2.082 -1.202 -0.776
H 1.064 2.232 2.697

### O=[N+]([O-])c1cncc2nc(C(F)(F)F)nnc12, C7H2F3N5O2

Harmonic vibrations (cm^-1): 24, 42, 62, 113, 125, 182, 191, 206, 284, 326, 347, 367, 410, 444, 474, 513, 544, 572, 594, 602, 650, 685, 733, 755, 769, 811, 848, 858, 935, 955, 983, 1026, 1064, 1156, 1175, 1218, 1250, 1268, 1294, 1347, 1384, 1393, 1409, 1472, 1496, 1584, 1598, 1610, 1645, 3188, 3214
Zero-point energy: 276 kJ/mol
Entropy at 298.15 K (vibrations below 60 cm^-1 counted as 60): 478.5 J/(mol K)
Rotational constants (GHz): 1.057, 0.276, 0.232

19
O=[N+]([O-])c1cncc2nc(C(F)(F)F)nnc12 C7H2F3N5O2
C 0.149 0.603 -1.934
N -0.849 -0.106 -1.490
C -1.808 -1.135 0.466
C -0.724 -1.008 2.482
C 0.318 0.044 0.587
N 1.454 0.028 2.820
F -0.818 0.424 -4.068
N 1.200 1.110 -1.220
O 1.184 0.485 3.921
N 1.291 0.832 0.038
C -0.776 -0.393 -0.169
F 1.329 0.536 -3.952
C 0.193 0.966 -3.409
H -0.733 -1.259 3.533
O 2.567 -0.209 2.386
C 0.324 -0.308 1.955
N -1.787 -1.427 1.742
F 0.135 2.287 -3.560
H -2.649 -1.470 -0.128

### C[Si](C)(C)[C@@H]1O[C@H](S(C)(=O)=O)C[C@@H]1C(=O)O, C9H18O5SSi

Harmonic vibrations (cm^-1): 24, 40, 55, 85, 94, 108, 120, 131, 149, 160, 164, 176, 184, 194, 214, 220, 229, 261, 276, 299, 330, 342, 391, 461, 506, 513, 535, 560, 630, 654, 680, 689, 699, 708, 712, 758, 771, 784, 785, 820, 856, 869, 870, 876, 954, 957, 975, 979, 1010, 1046, 1080, 1107, 1169, 1184, 1196, 1213, 1283, 1285, 1292, 1293, 1305, 1308, 1323, 1336, 1341, 1348, 1373, 1424, 1454, 1456, 1462, 1464, 1466, 1467, 1475, 1483, 1498, 1818, 2952, 3022, 3028, 3031, 3058, 3064, 3068, 3090, 3100, 3104, 3105, 3107, 3140, 3147, 3152, 3169, 3185, 3776
Zero-point energy: 712 kJ/mol
Entropy at 298.15 K (vibrations below 60 cm^-1 counted as 60): 596.6 J/(mol K)
Rotational constants (GHz): 0.685, 0.338, 0.287

34
C[Si](C)(C)[C@@H]1O[C@H](S(C)(=O)=O)C[C@@H]1C(=O)O C9H18O5SSi
Si 1.602 1.194 0.021
H -0.537 0.401 -2.615
H 2.100 -1.026 1.010
H 3.675 1.729 -1.190
H -2.469 -1.287 -1.649
C -2.105 -0.323 -1.303
H 0.772 2.941 1.573
H 1.533 0.126 2.230
H -2.718 0.458 -1.747
O 1.268 -1.524 -1.223
H -3.012 0.357 0.588
C -0.202 0.874 -0.528
C 2.725 1.268 -1.467
H 0.174 -3.032 -2.530
C 2.155 0.007 1.342
H 2.479 3.189 1.213
C -0.623 -0.080 -1.638
O -3.599 -2.254 0.874
C 1.519 2.905 0.779
H 2.927 0.278 -1.870
H 1.256 3.661 0.037
S -2.231 -1.828 0.968
H -0.609 1.857 -0.808
O -0.941 0.423 0.635
H -0.827 -1.111 2.703
C -1.827 -1.530 2.657
H 3.185 0.228 1.630
H 2.288 1.882 -2.258
O -0.387 -2.247 -2.546
C 0.193 -1.349 -1.733
H -2.566 -0.859 3.086
O -1.191 -2.636 0.395
H -1.868 -2.503 3.143
C -2.140 -0.188 0.222

### c1coc(-c2ncccc2-c2cccs2)c1, C13H9NOS

Harmonic vibrations (cm^-1): 20, 39, 73, 98, 112, 148, 234, 263, 293, 332, 401, 459, 503, 523, 551, 607, 608, 628, 665, 678, 705, 748, 752, 764, 790, 815, 837, 849, 869, 887, 901, 918, 925, 964, 976, 997, 1025, 1065, 1067, 1090, 1100, 1120, 1134, 1191, 1229, 1236, 1252, 1271, 1298, 1335, 1387, 1420, 1450, 1470, 1492, 1533, 1576, 1594, 1629, 1639, 3175, 3187, 3208, 3213, 3224, 3255, 3261, 3278, 3291
Zero-point energy: 488 kJ/mol
Entropy at 298.15 K (vibrations below 60 cm^-1 counted as 60): 470.3 J/(mol K)
Rotational constants (GHz): 0.625, 0.498, 0.301

25
c1coc(-c2ncccc2-c2cccs2)c1 C13H9NOS
C -0.219 -1.077 0.634
C -0.221 1.303 -1.562
C -0.134 2.653 -1.993
H 4.367 -1.559 -0.263
C -1.166 -0.068 0.376
C 3.396 -1.156 -0.040
H 0.166 0.460 -2.116
C -1.824 -2.477 1.493
H -2.050 -3.455 1.899
C 3.098 0.149 0.181
C 1.212 -0.934 0.367
C -2.480 -0.304 0.785
C -0.849 1.169 -0.354
O 1.775 0.304 0.432
S -1.332 2.704 0.257
C -2.818 -1.515 1.364
H 3.685 1.048 0.201
H -3.229 0.456 0.612
H 0.321 2.964 -2.921
H 1.992 -2.924 -0.001
H -3.829 -1.721 1.684
C -0.698 3.522 -1.103
C 2.165 -1.868 0.090
H -0.772 4.594 -1.175
N -0.556 -2.268 1.153